# Calculated reaction enthalpies from bond strengths (gas phase, 298.15 K, bond dissociation enthalpies in kcal/mol, ±0.5 kcal/mol)

FC(F)(F)c1csc(Br)n1 + CCl (chloromethane) -> C (methane) + FC(F)(F)c1nc(Br)sc1Cl
Broken: H-C in FC(F)(F)c1csc(Br)n1 119.9, C-Cl in CCl (chloromethane) 83.6
Formed: H-C in C (methane) 104.7, C-Cl in FC(F)(F)c1nc(Br)sc1Cl 95.7
ΔH = 203.5 - 200.4 = 3.1 kcal/mol

CCCCN[N+](=O)[O-] + BrBr (bromine) -> CCC(Br)CN[N+](=O)[O-] + Br (hydrogen bromide)
Broken: C-H in CCCCN[N+](=O)[O-] 99.7, Br-Br in BrBr (bromine) 46.0
Formed: C-Br in CCC(Br)CN[N+](=O)[O-] 71.8, H-Br in Br (hydrogen bromide) 87.2
ΔH = 145.7 - 159.0 = -13.3 kcal/mol

CC(=O)OCCCCCl + CCl (chloromethane) -> C (methane) + CC(=O)OCCC(Cl)CCl
Broken: H-C in CC(=O)OCCCCCl 98.6, C-Cl in CCl (chloromethane) 83.6
Formed: H-C in C (methane) 104.7, C-Cl in CC(=O)OCCC(Cl)CCl 84.1
ΔH = 182.2 - 188.8 = -6.6 kcal/mol